Calculated heats of reaction (isolated molecules, 298.15 K, machine-learned potential, ±3 kJ/mol):

| reaction | ΔH (kJ/mol) | ΔG (kJ/mol) |
| --- | --- | --- |
| OCC(=NO)c1ccccc1 + O = O=C(CO)c1ccccc1 + NO | 29.7 | 23.4 |
| N#CC(O)(CO)c1ccccc1 = O=C(CO)c1ccccc1 + C#N | 35.4 | -12.0 |
| O=C(CO)c1ccccc1Cl + Cl = O=C(CO)c1ccccc1 + ClCl | 101.0 | 100.1 |
| O=C(CO)c1ccc(Cl)cc1 + Cl = O=C(CO)c1ccccc1 + ClCl | 121.5 | 119.6 |
| OCC(O)(O)c1ccccc1 = O=C(CO)c1ccccc1 + O | 19.9 | -29.3 |
| CN=C(CO)c1ccccc1 + O = O=C(CO)c1ccccc1 + CN | 1.1 | -3.6 |
| OCC(O)c1ccccc1 = O=C(CO)c1ccccc1 + [H][H] | 52.6 | 17.3 |
| O=C(c1ccccc1)C(O)Cl + Cl = O=C(CO)c1ccccc1 + ClCl | 130.0 | 126.5 |
| OC(O)(CS)c1cccc(-c2ccccc2)c1 = O=C(CS)c1cccc(-c2ccccc2)c1 + O | 29.7 | -21.2 |
| N#CC(O)(CS)c1cccc(-c2ccccc2)c1 = O=C(CS)c1cccc(-c2ccccc2)c1 + C#N | 46.2 | -3.2 |
| CN=C(CS)c1cccc(-c2ccccc2)c1 + O = O=C(CS)c1cccc(-c2ccccc2)c1 + CN | 0.8 | -5.8 |
| O=C(CS)c1cccc(-c2ccc([N+](=O)[O-])cc2)c1 + O = O=C(CS)c1cccc(-c2ccccc2)c1 + O[N+](=O)[O-] | 126.8 | 120.0 |
| COC(O)(CS)c1cccc(-c2ccccc2)c1 = O=C(CS)c1cccc(-c2ccccc2)c1 + CO | 48.5 | -8.4 |
| O=C(CS)c1cc(-c2ccccc2)ccc1Cl + Cl = O=C(CS)c1cccc(-c2ccccc2)c1 + ClCl | 106.6 | 104.8 |
| CCS + O=Cc1cccc(-c2ccccc2)c1 = O=C(CS)c1cccc(-c2ccccc2)c1 + C | -30.1 | -19.5 |
| O=C(c1cccc(-c2ccccc2)c1)C(S)Cl + Cl = O=C(CS)c1cccc(-c2ccccc2)c1 + ClCl | 109.2 | 105.0 |
| COC(O)(CS)c1cccc(Br)c1 = O=C(CS)c1cccc(Br)c1 + CO | 51.4 | -5.1 |
| O=C(c1cccc(Br)c1)C(S)Cl + Cl = O=C(CS)c1cccc(Br)c1 + ClCl | 107.7 | 103.5 |
| OC(CS)c1cccc(Br)c1 = O=C(CS)c1cccc(Br)c1 + [H][H] | 66.6 | 29.2 |
| CCS + O=Cc1cccc(Br)c1 = O=C(CS)c1cccc(Br)c1 + C | -29.3 | -19.4 |
| N#CC(O)(CS)c1cccc(Br)c1 = O=C(CS)c1cccc(Br)c1 + C#N | 46.5 | -2.9 |
| O=C(CS)c1cccc(Br)c1[N+](=O)[O-] + O = O=C(CS)c1cccc(Br)c1 + O[N+](=O)[O-] | 81.3 | 74.8 |
| O=C(CS)c1cccc(Cl)c1 + Br = O=C(CS)c1cccc(Br)c1 + Cl | -4.5 | -4.3 |
| O=C(CS)c1ccc([N+](=O)[O-])c(Br)c1 + O = O=C(CS)c1cccc(Br)c1 + O[N+](=O)[O-] | 93.2 | 87.1 |
| CC(C)c1cccc(C(=O)CS)c1 = O=C(CS)c1cccc(C2CC2)c1 + [H][H] | 152.6 | 119.4 |
| O=C(CS)c1cc(C2CC2)cc([N+](=O)[O-])c1 + O = O=C(CS)c1cccc(C2CC2)c1 + O[N+](=O)[O-] | 126.0 | 119.3 |
| CN=C(CS)c1cccc(C2CC2)c1 + O = O=C(CS)c1cccc(C2CC2)c1 + CN | -1.1 | -5.7 |
| O=C(CS)c1cccc(C2(Cl)CC2)c1 + Cl = O=C(CS)c1cccc(C2CC2)c1 + ClCl | 117.5 | 113.9 |
| N#CC(O)(CS)c1cccc(C2CC2)c1 = O=C(CS)c1cccc(C2CC2)c1 + C#N | 35.1 | -14.2 |
| O=C(CS)c1cccc(C2CC2Cl)c1 + Cl = O=C(CS)c1cccc(C2CC2)c1 + ClCl | 114.0 | 111.5 |
| OC(CS)c1cccc(C2CC2)c1 = O=C(CS)c1cccc(C2CC2)c1 + [H][H] | 59.4 | 22.8 |
| O=C(CS)c1cccc(C2CC2)c1[N+](=O)[O-] + O = O=C(CS)c1cccc(C2CC2)c1 + O[N+](=O)[O-] | 97.2 | 90.2 |
| CN=C(CS)c1cccc(Cc2ccccc2)c1 + O = O=C(CS)c1cccc(Cc2ccccc2)c1 + CN | -0.3 | -4.1 |
| ON=C(CS)c1cccc(Cc2ccccc2)c1 + O = O=C(CS)c1cccc(Cc2ccccc2)c1 + NO | 45.4 | 38.7 |
| O=C(c1cccc(Cc2ccccc2)c1)C(S)Cl + Cl = O=C(CS)c1cccc(Cc2ccccc2)c1 + ClCl | 109.7 | 106.1 |
| O=C(CS)c1cccc(Cc2ccccc2)c1Cl + Cl = O=C(CS)c1cccc(Cc2ccccc2)c1 + ClCl | 106.9 | 105.7 |
| O=C(CS)c1cc(Cl)cc(Cc2ccccc2)c1 + Cl = O=C(CS)c1cccc(Cc2ccccc2)c1 + ClCl | 121.5 | 119.7 |
| OC(O)(CS)c1cccc(Cc2ccccc2)c1 = O=C(CS)c1cccc(Cc2ccccc2)c1 + O | 27.8 | -21.8 |
| COC(O)(CS)c1cccc(Cc2ccccc2)c1 = O=C(CS)c1cccc(Cc2ccccc2)c1 + CO | 46.9 | -9.0 |
| Cc1cccc(Cc2ccccc2)c1 + O=CCS = O=C(CS)c1cccc(Cc2ccccc2)c1 + C | -43.9 | -27.3 |
| COC(O)(CS)c1cccc(Cl)c1 = O=C(CS)c1cccc(Cl)c1 + CO | 51.4 | -5.3 |
| OC(O)(CS)c1cccc(Cl)c1 = O=C(CS)c1cccc(Cl)c1 + O | 32.5 | -18.3 |
| O=C(CS)c1ccc([N+](=O)[O-])c(Cl)c1 + O = O=C(CS)c1cccc(Cl)c1 + O[N+](=O)[O-] | 92.7 | 86.9 |
| CN=C(CS)c1cccc(Cl)c1 + O = O=C(CS)c1cccc(Cl)c1 + CN | 3.4 | -3.2 |
| O=C(CS)c1ccc(Cl)c(Cl)c1 + Cl = O=C(CS)c1cccc(Cl)c1 + ClCl | 113.7 | 111.1 |
| CC(=O)c1cccc(Cl)c1 + CS = O=C(CS)c1cccc(Cl)c1 + C | -6.6 | 3.1 |
| O=C(c1cccc(Cl)c1)C(S)Cl + Cl = O=C(CS)c1cccc(Cl)c1 + ClCl | 107.7 | 103.5 |
| OC(CS)c1cccc(Cl)c1 = O=C(CS)c1cccc(Cl)c1 + [H][H] | 66.1 | 27.2 |